Vibrations of CS[C@H]1CS[C@]2(N(C)C)CCCC[C@H](OC(F)(F)F)C[C@@H]2C1, C15H26F3NOS2, computed (isolated molecules, harmonic)

Vibrational wavenumbers, cm⁻¹: 14, 35, 42, 54, 71, 89, 101, 115, 142, 151, 164, 178, 193, 199, 212, 232, 241, 266, 269, 275, 300, 316, 320, 347, 364, 383, 386, 415, 423, 438, 453, 466, 481, 516, 547, 571, 597, 627, 636, 646, 692, 740, 747, 757, 806, 820, 840, 843, 863, 883, 892, 893, 942, 962, 974, 981, 989, 1007, 1010, 1035, 1061, 1070, 1073, 1099, 1110, 1120, 1128, 1135, 1144, 1162, 1175, 1182, 1187, 1193, 1217, 1223, 1251, 1256, 1266, 1275, 1290, 1292, 1302, 1317, 1318, 1333, 1345, 1359, 1366, 1377, 1383, 1391, 1396, 1404, 1411, 1420, 1436, 1442, 1454, 1472, 1477, 1479, 1485, 1492, 1492, 1497, 1501, 1504, 1510, 1519, 1528, 1538, 2963, 2968, 3030, 3031, 3034, 3040, 3043, 3044, 3046, 3052, 3057, 3062, 3064, 3075, 3077, 3086, 3088, 3092, 3098, 3105, 3121, 3131, 3132, 3140, 3144, 3153
Zero-point energy: 255.4 kcal/mol
Entropy at 298.15 K (vibrations below 60 cm^-1 counted as 60): 658.7 J/(mol K)
Rotational constants (GHz): 0.299, 0.164, 0.124